Reaction thermochemistry (computed, isolated molecules, 298.15 K, machine-learned potential, ±0.6 kcal/mol)

| reaction | type | heat of reaction (kcal/mol) | ΔG (kcal/mol) | log10 K |
| --- | --- | --- | --- | --- |
| COC(=O)C(N)C1CC1 + C ⇌ COC(C)=O + NCC1CC1 | exchange of groups with methane | 4.3 | 1.5 | -1.1 |
| COC(=O)C(N)C1CC1 + [H][H] ⇌ COC(=O)C(N)C(C)C | opening of the three-membered ring with hydrogen | -37.9 | -29.9 | 21.9 |
| COC(=O)C(N)C1CC1 + ClCl ⇌ COC(=O)C(N)C1(Cl)CC1 + Cl | chlorination of a saturated carbon | -29.5 | -28.7 | 21.1 |
| COC(=O)C(N)C1CC1 + O ⇌ CO + NC(C(=O)O)C1CC1 | hydrolysis of the C(=O)-O bond | 4.9 | 4.1 | -3.0 |
| COC(=O)C(N)C1CC1 + [H][H] ⇌ CCCC(N)C(=O)OC | opening of the three-membered ring with hydrogen | -36.3 | -28.7 | 21.0 |
| COC(=O)C(N)C1CC1 + ClCl ⇌ NC(C(=O)OCCl)C1CC1 + Cl | chlorination of a saturated carbon | -27.8 | -26.7 | 19.6 |
| COC(=O)C(N)C1CC1 + C ⇌ CC(N)C1CC1 + COC=O | exchange of groups with methane | 7.8 | 6.1 | -4.5 |
| N#CCOCC=O + NO ⇌ N#CCOCC=NO + O | oxime formation | -13.7 | -12.5 | 9.2 |
| N#CCOCC=O + ClCl ⇌ N#CCOC(Cl)C=O + Cl | chlorination of a saturated carbon | -29.4 | -29.3 | 21.5 |
| N#CCOCC=O + C ⇌ C#N + CCOCC=O | exchange of groups with methane | 4.3 | 2.9 | -2.1 |
| N#CCOCC=O + ClCl ⇌ N#CC(Cl)OCC=O + Cl | chlorination of a saturated carbon | -25.9 | -25.3 | 18.6 |
| N#CCOCC=O + O ⇌ NC(=O)COCC=O | addition of water to the C≡N bond | -21.4 | -10.0 | 7.4 |
| N#CCOCC=O + C ⇌ CC#N + COCC=O | exchange of groups with methane | -0.5 | -2.6 | 1.9 |
| N#CCOCC=O + O ⇌ N#CCOCC(O)O | hydration of the carbonyl group | -9.7 | 1.8 | -1.3 |
| N#CCOCC=O + OO ⇌ N#CCOCC(=O)O + O | oxidation of the C(=O)-H group with hydrogen peroxide | -88.5 | -87.3 | 64.0 |
| C1CCC2OCNC2C1 + ClCl ⇌ ClC1CCCC2OCNC12 + Cl | chlorination of a saturated carbon | -29.5 | -28.8 | 21.1 |
| C1CCC2OCNC2C1 + ClCl ⇌ ClC1CCC2OCNC2C1 + Cl | chlorination of a saturated carbon | -31.8 | -31.3 | 23.0 |
| NNC#Cn1ccnc1 + O[N+](=O)[O-] ⇌ NNC#Cn1ccnc1[N+](=O)[O-] + O | nitration of the aromatic ring with nitric acid | -21.0 | -19.5 | 14.3 |
| NNC#Cn1ccnc1 + ClCl ⇌ NNC#Cn1cnc(Cl)c1 + Cl | chlorination of the aromatic ring | -27.3 | -26.8 | 19.6 |
| NNC#Cn1ccnc1 + O[N+](=O)[O-] ⇌ NNC#Cn1cncc1[N+](=O)[O-] + O | nitration of the aromatic ring with nitric acid | -23.0 | -21.6 | 15.8 |
| NNC#Cn1ccnc1 + [H][H] ⇌ NNC=Cn1ccnc1 | hydrogenation of the C#C bond to C=C | -53.0 | -43.2 | 31.6 |
| NNC#Cn1ccnc1 + ClCl ⇌ NNC#Cn1cncc1Cl + Cl | chlorination of the aromatic ring | -25.6 | -25.0 | 18.3 |
| CC(=O)OC1COOC1 + ClCl ⇌ CC(=O)OC1COOC1Cl + Cl | chlorination of a saturated carbon | -30.5 | -30.0 | 22.0 |
| CC(=O)OC1COOC1 + C ⇌ CC + O=COC1COOC1 | exchange of groups with methane | 10.3 | 10.2 | -7.5 |
| CC(=O)OC1COOC1 + ClCl ⇌ CC(=O)OC1(Cl)COOC1 + Cl | chlorination of a saturated carbon | -27.6 | -26.4 | 19.4 |
| CC(=O)OC1COOC1 + O ⇌ CC(=O)O + OC1COOC1 | hydrolysis of the C(=O)-O bond | 3.6 | 2.0 | -1.5 |
| CC(F)C=O + [H][H] ⇌ CC(F)CO | hydrogenation of the C=O bond | -21.2 | -11.9 | 8.7 |
| CC(F)C=O + C#N ⇌ CC(F)C(O)C#N | addition of hydrogen cyanide to the carbonyl group | -15.5 | -3.9 | 2.8 |
| CC(F)C=O + CO ⇌ COC(O)C(C)F | addition of methanol to the carbonyl group | -14.1 | -0.8 | 0.6 |
| CC(F)C=O + C ⇌ CC=O + CCF | exchange of groups with methane | 2.7 | 1.0 | -0.8 |
| CC(F)C=O + NO ⇌ CC(F)C=NO + O | oxime formation | -13.8 | -12.1 | 8.9 |
| CC(F)C=O + ClCl ⇌ O=CC(F)CCl + Cl | chlorination of a saturated carbon | -25.1 | -24.4 | 17.9 |
| CC(F)C=O + OO ⇌ CC(F)C(=O)O + O | oxidation of the C(=O)-H group with hydrogen peroxide | -86.6 | -84.7 | 62.1 |
| CC(F)C=O + O ⇌ CC(F)C(O)O | hydration of the carbonyl group | -9.5 | 2.6 | -1.9 |
| CCc1cccc(S)c1 + C ⇌ CC + Cc1cccc(S)c1 | exchange of groups with methane | 2.7 | 1.4 | -1.0 |
| CCc1cccc(S)c1 + O[N+](=O)[O-] ⇌ CCc1ccc([N+](=O)[O-])c(S)c1 + O | nitration of the aromatic ring with nitric acid | -28.0 | -25.9 | 19.0 |
| CCc1cccc(S)c1 + ClCl ⇌ CCc1ccc(Cl)c(S)c1 + Cl | chlorination of the aromatic ring | -29.4 | -28.6 | 21.0 |
| CCc1cccc(S)c1 + O[N+](=O)[O-] ⇌ CCc1cc(S)cc([N+](=O)[O-])c1 + O | nitration of the aromatic ring with nitric acid | -30.4 | -28.8 | 21.1 |
| CCc1cccc(S)c1 + ClCl ⇌ CC(Cl)c1cccc(S)c1 + Cl | chlorination of a saturated carbon | -30.0 | -29.0 | 21.3 |
| CCc1cccc(S)c1 + ClCl ⇌ CCc1cccc(S)c1Cl + Cl | chlorination of the aromatic ring | -29.5 | -28.4 | 20.8 |
| CCc1cccc(S)c1 + ClCl ⇌ Sc1cccc(CCCl)c1 + Cl | chlorination of a saturated carbon | -28.7 | -28.2 | 20.7 |
| CC(C)(C)C1CSCS1 + ClCl ⇌ CC(C)(C)C1SCSC1Cl + Cl | chlorination of a saturated carbon | -28.2 | -27.2 | 19.9 |
| CC(C)(C)C1CSCS1 + ClCl ⇌ CC(C)(C)C1(Cl)CSCS1 + Cl | chlorination of a saturated carbon | -28.6 | -27.5 | 20.1 |
| CC(C)(C)C1CSCS1 + C ⇌ CC + CC(C)C1CSCS1 | exchange of groups with methane | 4.5 | 2.8 | -2.0 |
| CC(C)(C)C1CSCS1 + C ⇌ CC(C)C + CC1CSCS1 | exchange of groups with methane | 3.9 | 2.0 | -1.4 |
| CC(C)(C)C1CSCS1 + OO ⇌ CC(C)(C)C1CS(=O)CS1 + O | oxidation of the sulfur atom with hydrogen peroxide | -52.6 | -51.1 | 37.5 |
| CC(C)(C)C1CSCS1 + OO ⇌ CC(C)(C)C1CSCS1=O + O | oxidation of the sulfur atom with hydrogen peroxide | -51.5 | -49.9 | 36.6 |